## Effects of one substituent (calculated, isolated molecules, 298.15 K, ±0.6 kcal/mol)

### Bond dissociation enthalpy

{"substituent": "methylthio", "molecule": "CSCNC(=O)NCCc1ccccc1", "product": "[CH2]SC + [NH]C(=O)NCCc1ccccc1", "bond_dissociation_enthalpy_kcal_per_mol": 84.4}
{"substituent": "chloro", "molecule": "O=C(NCCl)NCCc1ccccc1", "product": "[NH]C(=O)NCCc1ccccc1 + [CH2]Cl", "bond_dissociation_enthalpy_kcal_per_mol": 91.4}
{"substituent": "aminomethyl", "molecule": "NCCNC(=O)NCCc1ccccc1", "product": "[CH2]CN + [NH]C(=O)NCCc1ccccc1", "bond_dissociation_enthalpy_kcal_per_mol": 91.8}
{"substituent": "amino", "molecule": "NCNC(=O)NCCc1ccccc1", "product": "[CH2]N + [NH]C(=O)NCCc1ccccc1", "bond_dissociation_enthalpy_kcal_per_mol": 87.8}
{"substituent": "fluoro", "molecule": "O=C(NCF)NCCc1ccccc1", "product": "[NH]C(=O)NCCc1ccccc1 + [CH2]F", "bond_dissociation_enthalpy_kcal_per_mol": 97.0}
{"substituent": "isopropyl", "molecule": "CC(C)CNC(=O)NCCc1ccccc1", "product": "[CH2]C(C)C + [NH]C(=O)NCCc1ccccc1", "bond_dissociation_enthalpy_kcal_per_mol": 91.9}
{"substituent": "methyl", "molecule": "CCNC(=O)NCCc1ccccc1", "product": "[CH2]C + [NH]C(=O)NCCc1ccccc1", "bond_dissociation_enthalpy_kcal_per_mol": 90.6}
{"substituent": "bromo", "molecule": "O=C(NCBr)NCCc1ccccc1", "product": "[NH]C(=O)NCCc1ccccc1 + [CH2]Br", "bond_dissociation_enthalpy_kcal_per_mol": 92.2}
{"substituent": "H", "molecule": "CNC(=O)NCCc1ccccc1", "product": "[CH3] + [NH]C(=O)NCCc1ccccc1", "bond_dissociation_enthalpy_kcal_per_mol": 89.4}
{"substituent": "cyclopropyl", "molecule": "O=C(NCCc1ccccc1)NCC1CC1", "product": "[NH]C(=O)NCCc1ccccc1 + [CH2]C1CC1", "bond_dissociation_enthalpy_kcal_per_mol": 87.9}
{"substituent": "vinyl", "molecule": "C=CCNC(=O)NCCc1ccccc1", "product": "[CH2]C=C + [NH]C(=O)NCCc1ccccc1", "bond_dissociation_enthalpy_kcal_per_mol": 76.0}
{"substituent": "acetyl", "molecule": "CC(=O)CNC(=O)NCCc1ccccc1", "product": "[CH2]C(C)=O + [NH]C(=O)NCCc1ccccc1", "bond_dissociation_enthalpy_kcal_per_mol": 86.9}

{"substituent": "2-oxopropyl", "molecule": "CCC(=O)C(=O)CCC(C)=O", "product": "CC[C]=O + CC(=O)CC[C]=O", "bond_dissociation_enthalpy_kcal_per_mol": 75.1}
{"substituent": "carboxymethyl", "molecule": "CCC(=O)C(=O)CCC(=O)O", "product": "CC[C]=O + O=[C]CCC(=O)O", "bond_dissociation_enthalpy_kcal_per_mol": 75.1}
{"substituent": "dimethylamino", "molecule": "CCC(=O)C(=O)CN(C)C", "product": "CC[C]=O + CN(C)C[C]=O", "bond_dissociation_enthalpy_kcal_per_mol": 71.2}
{"substituent": "H", "molecule": "CCC(=O)C(C)=O", "product": "CC[C]=O + C[C]=O", "bond_dissociation_enthalpy_kcal_per_mol": 73.6}
{"substituent": "hydroxy", "molecule": "CCC(=O)C(=O)CO", "product": "CC[C]=O + O=[C]CO", "bond_dissociation_enthalpy_kcal_per_mol": 75.3}
{"substituent": "allyl", "molecule": "C=CCCC(=O)C(=O)CC", "product": "C=CCC[C]=O + CC[C]=O", "bond_dissociation_enthalpy_kcal_per_mol": 73.6}
{"substituent": "bromo", "molecule": "CCC(=O)C(=O)CBr", "product": "CC[C]=O + O=[C]CBr", "bond_dissociation_enthalpy_kcal_per_mol": 72.6}
{"substituent": "2-hydroxyethyl", "molecule": "CCC(=O)C(=O)CCCO", "product": "CC[C]=O + O=[C]CCCO", "bond_dissociation_enthalpy_kcal_per_mol": 74.3}

### Loss of hydrogen from the alcohol

{"substituent": "cyano", "molecule": "C[Si](C)(C)CC(O)C#N", "product": "C[Si](C)(C)CC(=O)C#N + [H][H]", "reaction_enthalpy_kcal_per_mol": 15.1}
{"substituent": "hydroxy", "molecule": "C[Si](C)(C)CC(O)O", "product": "C[Si](C)(C)CC(=O)O + [H][H]", "reaction_enthalpy_kcal_per_mol": -1.0}
{"substituent": "4-fluorophenyl", "molecule": "C[Si](C)(C)CC(O)c1ccc(F)cc1", "product": "C[Si](C)(C)CC(=O)c1ccc(F)cc1 + [H][H]", "reaction_enthalpy_kcal_per_mol": 9.6}
{"substituent": "4-aminophenyl", "molecule": "C[Si](C)(C)CC(O)c1ccc(N)cc1", "product": "C[Si](C)(C)CC(=O)c1ccc(N)cc1 + [H][H]", "reaction_enthalpy_kcal_per_mol": 8.5}
{"substituent": "dihydroxyboryl", "molecule": "C[Si](C)(C)CC(O)B(O)O", "product": "C[Si](C)(C)CC(=O)B(O)O + [H][H]", "reaction_enthalpy_kcal_per_mol": 11.5}
{"substituent": "H", "molecule": "C[Si](C)(C)CCO", "product": "C[Si](C)(C)CC=O + [H][H]", "reaction_enthalpy_kcal_per_mol": 13.3}